Computed positions (Å) and forces (eV/Å, ±0.009), one bond to hydrogen stretched or pressed. Atoms in the order of the SMILES, hydrogens last

| molecule | bond | relaxed length (Å) | length (Å) | force on H, away from its neighbour (eV/Å) | energy above the relaxed shape (eV) |
| --- | --- | --- | --- | --- | --- |
| O=[N+]([O-])[SiH2]Cc1ccccc1 | C9–H18 | 1.080 | 1.405 | -4.782 | 1.047 |
| COc1ccc(/C=C\N)cc1 | N9–H20 | 1.008 | 1.108 | -3.249 | 0.181 |
| CCCC(=O)/C=C(/O)CC(C)=O | C2–H17 | 1.089 | 1.416 | -4.443 | 0.985 |

# O=[N+]([O-])[SiH2]Cc1ccccc1

| atom | x (Å) | y (Å) | z (Å) | Fx (eV/Å) | Fy (eV/Å) | Fz (eV/Å) |
| --- | --- | --- | --- | --- | --- | --- |
| O1 | -1.164 | -0.643 | 2.846 | -0.003 | -0.003 | -0.005 |
| N2 | -1.967 | -0.667 | 1.910 | -0.023 | 0.024 | 0.008 |
| O3 | -3.008 | -0.016 | 1.875 | 0.031 | -0.020 | -0.002 |
| Si4 | -1.560 | -1.817 | 0.520 | -0.004 | -0.004 | -0.004 |
| C5 | 0.264 | -1.658 | 0.218 | -0.022 | -0.006 | -0.022 |
| C6 | 0.614 | -0.272 | -0.255 | 0.002 | -0.038 | 0.005 |
| C7 | 0.556 | 0.050 | -1.612 | 0.019 | 0.047 | 0.113 |
| C8 | 0.847 | 1.337 | -2.048 | 0.058 | 0.289 | -0.222 |
| C9 | 1.197 | 2.322 | -1.132 | 0.854 | 3.800 | -1.254 |
| C10 | 1.253 | 2.011 | 0.222 | 0.095 | 0.387 | -0.032 |
| C11 | 0.962 | 0.724 | 0.659 | -0.025 | -0.044 | -0.103 |
| H12 | -1.981 | -3.127 | 1.039 | 0.003 | 0.005 | 0.001 |
| H13 | -2.381 | -1.371 | -0.610 | 0.003 | -0.002 | 0.003 |
| H14 | 0.549 | -2.406 | -0.527 | -0.004 | 0.007 | 0.003 |
| H15 | 0.784 | -1.904 | 1.144 | 0.012 | -0.001 | 0.016 |
| H16 | 0.287 | -0.713 | -2.331 | 0.001 | 0.006 | -0.022 |
| H17 | 0.802 | 1.568 | -3.103 | -0.003 | -0.015 | 0.006 |
| H18 | 1.490 | 3.624 | -1.571 | -0.999 | -4.432 | 1.491 |
| H19 | 1.522 | 2.770 | 0.942 | -0.003 | -0.015 | 0.005 |
| H20 | 0.998 | 0.489 | 1.714 | 0.007 | 0.017 | 0.018 |

# COc1ccc(/C=C\N)cc1

| atom | x (Å) | y (Å) | z (Å) | Fx (eV/Å) | Fy (eV/Å) | Fz (eV/Å) |
| --- | --- | --- | --- | --- | --- | --- |
| C1 | -0.147 | -3.412 | -1.811 | 0.000 | 0.016 | 0.002 |
| O2 | 0.758 | -2.954 | -0.827 | 0.008 | -0.007 | -0.002 |
| C3 | 0.634 | -1.656 | -0.437 | -0.018 | 0.025 | -0.010 |
| C4 | -0.317 | -0.771 | -0.930 | 0.034 | -0.024 | 0.023 |
| C5 | -0.356 | 0.539 | -0.449 | -0.031 | 0.012 | -0.027 |
| C6 | 0.536 | 0.991 | 0.523 | -0.016 | 0.049 | 0.014 |
| C7 | 0.523 | 2.360 | 1.049 | 0.022 | -0.024 | -0.026 |
| C8 | -0.555 | 3.139 | 1.235 | -0.032 | -0.123 | 0.013 |
| N9 | -1.877 | 2.830 | 0.926 | -0.568 | -2.991 | -0.331 |
| C10 | 1.501 | 0.081 | 0.985 | 0.015 | 0.022 | 0.022 |
| C11 | 1.553 | -1.217 | 0.521 | -0.014 | -0.031 | -0.018 |
| H12 | -1.179 | -3.332 | -1.466 | -0.007 | -0.003 | 0.000 |
| H13 | 0.097 | -4.455 | -1.981 | 0.007 | -0.009 | -0.004 |
| H14 | -0.033 | -2.854 | -2.742 | -0.002 | -0.005 | 0.004 |
| H15 | -1.020 | -1.073 | -1.690 | -0.008 | -0.005 | -0.006 |
| H16 | -1.071 | 1.226 | -0.882 | 0.026 | -0.011 | 0.004 |
| H17 | 1.475 | 2.773 | 1.354 | 0.006 | 0.004 | -0.001 |
| H18 | -0.417 | 4.135 | 1.633 | -0.025 | 0.003 | 0.012 |
| H19 | -2.547 | 3.307 | 1.505 | -0.051 | -0.066 | 0.054 |
| H20 | -2.091 | 1.744 | 0.870 | 0.649 | 3.174 | 0.275 |
| H21 | 2.218 | 0.409 | 1.726 | 0.002 | -0.004 | 0.000 |
| H22 | 2.295 | -1.914 | 0.883 | 0.001 | -0.001 | 0.002 |

# CCCC(=O)/C=C(/O)CC(C)=O

| atom | x (Å) | y (Å) | z (Å) | Fx (eV/Å) | Fy (eV/Å) | Fz (eV/Å) |
| --- | --- | --- | --- | --- | --- | --- |
| C1 | 1.747 | 2.968 | 1.308 | 0.298 | -0.238 | -0.018 |
| C2 | 2.159 | 2.708 | -0.135 | 2.542 | -2.355 | -0.062 |
| C3 | 1.007 | 2.200 | -0.985 | 0.338 | -0.221 | 0.021 |
| C4 | 0.596 | 0.772 | -0.672 | 0.037 | -0.087 | 0.052 |
| O5 | 1.290 | 0.067 | 0.049 | -0.104 | -0.002 | -0.040 |
| C6 | -0.648 | 0.344 | -1.316 | 0.025 | -0.010 | 0.015 |
| C7 | -1.242 | -0.861 | -1.189 | -0.002 | -0.002 | 0.014 |
| O8 | -2.375 | -1.095 | -1.869 | 0.008 | 0.020 | -0.011 |
| C9 | -0.701 | -1.997 | -0.368 | 0.001 | -0.023 | -0.024 |
| C10 | -1.748 | -2.802 | 0.372 | -0.060 | -0.012 | -0.012 |
| C11 | -1.332 | -3.385 | 1.688 | 0.009 | 0.010 | -0.015 |
| O12 | -2.860 | -2.991 | -0.091 | 0.051 | 0.012 | 0.021 |
| H13 | 0.957 | 3.718 | 1.355 | -0.035 | 0.025 | -0.075 |
| H14 | 2.588 | 3.333 | 1.897 | -0.030 | -0.008 | -0.013 |
| H15 | 1.381 | 2.055 | 1.773 | -0.007 | 0.008 | 0.006 |
| H16 | 2.543 | 3.627 | -0.579 | 0.225 | -0.186 | -0.006 |
| H17 | 3.207 | 1.756 | -0.168 | -3.275 | 3.002 | 0.072 |
| H18 | 0.129 | 2.843 | -0.883 | 0.007 | 0.049 | 0.060 |
| H19 | 1.266 | 2.217 | -2.048 | 0.003 | 0.009 | 0.001 |
| H20 | -1.148 | 1.062 | -1.951 | -0.014 | 0.017 | -0.018 |
| H21 | -2.800 | -1.881 | -1.479 | -0.010 | -0.021 | 0.008 |
| H22 | -0.212 | -2.706 | -1.048 | -0.004 | 0.016 | 0.014 |
| H23 | 0.072 | -1.631 | 0.300 | 0.006 | 0.008 | 0.004 |
| H24 | -1.137 | -2.572 | 2.388 | -0.001 | -0.003 | 0.002 |
| H25 | -0.395 | -3.931 | 1.569 | 0.000 | 0.000 | 0.002 |
| H26 | -2.107 | -4.037 | 2.076 | -0.007 | -0.006 | 0.001 |